**Computed conformers (gas phase, atoms numbered as in the SMILES, hydrogens last, from a machine-learned potential, ±0.004 eV)**

**C=CCN/C=C\C(=O)OC**

conformer: shape | ΔE (eV)
1: C1-C2-C3-N4 2°; C2-C3-N4-C5 -85°; C3-N4-C5-C6 166°; C5-C6-C7-O8 0°; C6-C7-O9-C10 -180°; hydrogen bond N4-H···O8 1.96 Å | 0.000
2: C1-C2-C3-N4 -121°; C2-C3-N4-C5 -130°; C3-N4-C5-C6 -175°; C5-C6-C7-O8 0°; C6-C7-O9-C10 180°; hydrogen bond N4-H···O8 1.96 Å | 0.033
3: C1-C2-C3-N4 -122°; C2-C3-N4-C5 -107°; C3-N4-C5-C6 173°; C5-C6-C7-O8 1°; C6-C7-O9-C10 180°; hydrogen bond N4-H···O8 1.97 Å | 0.033
4: C1-C2-C3-N4 -121°; C2-C3-N4-C5 63°; C3-N4-C5-C6 176°; C5-C6-C7-O8 0°; C6-C7-O9-C10 180°; hydrogen bond N4-H···O8 1.96 Å | 0.040
5: C1-C2-C3-N4 -123°; C2-C3-N4-C5 74°; C3-N4-C5-C6 -171°; C5-C6-C7-O8 0°; C6-C7-O9-C10 180°; hydrogen bond N4-H···O8 1.96 Å | 0.042

**O=C(Oc1cnn[nH]1)[C@H]1CCN[C@H]2CCSC[C@H]2C1**

1: O1-C2-O3-C4 13°; C2-O3-C4-C5 172°; O1-C2-C9-C10 -155°; N12 on C13 equatorial; C19 on C18 axial; hydrogen bond N8-H···O1 2.07 Å | 0.000
2: O1-C2-O3-C4 9°; C2-O3-C4-C5 3°; O1-C2-C9-C10 -154°; N12 on C13 equatorial; C19 on C18 axial | 0.097
3: O1-C2-O3-C4 -1°; C2-O3-C4-C5 -179°; O1-C2-C9-C10 124°; N12 on C13 equatorial; C19 on C18 axial; hydrogen bond N8-H···O1 2.10 Å | 0.199
4: O1-C2-O3-C4 -1°; C2-O3-C4-C5 -179°; O1-C2-C9-C10 105°; hydrogen bond N8-H···O1 2.10 Å | 0.225
5: O1-C2-O3-C4 -1°; C2-O3-C4-C5 3°; O1-C2-C9-C10 -21°; N12 on C13 equatorial; C19 on C18 axial | 0.241

**O=C(Oc1cnn[nH]1)[C@H]1CCN[C@H]2CCSC[C@@H]2C1**

1: O1-C2-O3-C4 -2°; C2-O3-C4-C5 -179°; O1-C2-C9-C10 -23°; N12 on C13 equatorial; C19 on C18 equatorial; hydrogen bond N8-H···O1 2.10 Å | 0.000
2: O1-C2-O3-C4 0°; C2-O3-C4-C5 -179°; O1-C2-C9-C10 -61°; N12 on C13 equatorial; C19 on C18 equatorial; hydrogen bond N8-H···O1 2.09 Å | 0.020
3: O1-C2-O3-C4 2°; C2-O3-C4-C5 5°; O1-C2-C9-C10 -93°; N12 on C13 equatorial; C19 on C18 equatorial | 0.070
4: O1-C2-O3-C4 -1°; C2-O3-C4-C5 -179°; O1-C2-C9-C10 -169°; N12 on C13 equatorial; C19 on C18 equatorial; hydrogen bond N8-H···O1 2.09 Å | 0.071
5: O1-C2-O3-C4 -3°; C2-O3-C4-C5 -178°; O1-C2-C9-C10 -20°; hydrogen bond N8-H···O1 2.10 Å | 0.074

**O=C(Oc1cnn[nH]1)[C@H]1CCN[C@@H]2CCSC[C@H]2C1**

1: O1-C2-O3-C4 -3°; C2-O3-C4-C5 -180°; O1-C2-C9-C10 -27°; N12 on C13 equatorial; C19 on C18 equatorial; hydrogen bond N8-H···O1 2.09 Å | 0.000
2: O1-C2-O3-C4 2°; C2-O3-C4-C5 179°; O1-C2-C9-C10 -100°; N12 on C13 equatorial; C19 on C18 equatorial; hydrogen bond N8-H···O1 2.10 Å | 0.038
3: O1-C2-O3-C4 -2°; C2-O3-C4-C5 -177°; O1-C2-C9-C10 -18°; N12 on C13 equatorial; C19 on C18 equatorial; hydrogen bond N8-H···O1 2.10 Å | 0.039
4: O1-C2-O3-C4 1°; C2-O3-C4-C5 178°; O1-C2-C9-C10 -110°; N12 on C13 equatorial; C19 on C18 equatorial; hydrogen bond N8-H···O1 2.09 Å | 0.053
5: O1-C2-O3-C4 -3°; C2-O3-C4-C5 -178°; O1-C2-C9-C10 -27°; N12 on C13 equatorial; C19 on C18 equatorial; hydrogen bond N8-H···O1 2.09 Å | 0.058

**NNc1nc([C@H](CO)CSC2CCNCC2)c(F)nc1Br**

1: H22-N1-N2-C3 -81°; N1-N2-C3-N4 17°; N4-C5-C6-C7 68°; C5-C6-C7-O8 62°; C6-C7-O8-H28 -174°; S10 on C11 equatorial | 0.000
2: H22-N1-N2-C3 -82°; N1-N2-C3-N4 15°; N4-C5-C6-C7 -115°; C5-C6-C7-O8 58°; C6-C7-O8-H28 -174°; S10 on C11 equatorial | 0.048
3: H22-N1-N2-C3 -33°; N1-N2-C3-N4 -16°; N4-C5-C6-C7 -108°; C5-C6-C7-O8 -82°; C6-C7-O8-H28 58°; S10 on C11 equatorial | 0.056
4: H22-N1-N2-C3 35°; N1-N2-C3-N4 15°; N4-C5-C6-C7 16°; C5-C6-C7-O8 173°; C6-C7-O8-H28 171° | 0.222
5: H22-N1-N2-C3 82°; N1-N2-C3-N4 -13°; N4-C5-C6-C7 67°; C5-C6-C7-O8 175°; C6-C7-O8-H28 -178° | 0.254

**OC/C=C/c1cccc(Cc2ccccc2)c1**

1: H18-O1-C2-C3 53°; O1-C2-C3-C4 -121°; C3-C4-C5-C6 -170°; C8-C9-C10-C11 154°; C9-C10-C11-C12 -71° | 0.000
2: H18-O1-C2-C3 54°; O1-C2-C3-C4 -118°; C3-C4-C5-C6 -165°; C8-C9-C10-C11 -120°; C9-C10-C11-C12 61° | 0.008
3: H18-O1-C2-C3 56°; O1-C2-C3-C4 -121°; C3-C4-C5-C6 5°; C8-C9-C10-C11 -54°; C9-C10-C11-C12 -60° | 0.010
4: H18-O1-C2-C3 -55°; O1-C2-C3-C4 120°; C3-C4-C5-C6 3°; C8-C9-C10-C11 -60°; C9-C10-C11-C12 -55° | 0.010
5: H18-O1-C2-C3 62°; O1-C2-C3-C4 7°; C3-C4-C5-C6 -161°; C8-C9-C10-C11 -126°; C9-C10-C11-C12 -115° | 0.029